Relaxed molecules, computed positions (Å). Atoms in no particular order

atom x y z
H1 -0.749 -0.448 2.231
C2 1.403 -0.709 2.612
H3 -0.013 1.847 1.640
H4 -2.723 0.830 -3.458
H5 2.362 -0.594 0.039
H6 1.343 1.229 0.728
C7 -2.712 0.845 -1.310
C8 -2.115 0.879 -2.567
C9 -0.538 0.997 -0.250
H10 -2.402 0.875 0.810
C11 -1.929 0.902 -0.164
C12 0.982 -1.506 1.405
C13 -0.733 0.979 -2.667
C14 0.224 -0.261 1.794
H15 2.307 -0.121 2.518
H16 -3.787 0.774 -1.224
H17 0.472 -2.438 1.605
C18 1.866 -1.558 0.193
H19 1.123 1.121 -1.600
C20 0.047 1.041 -1.515
O21 1.167 -1.963 -0.973
H22 -0.259 1.009 -3.638
H23 1.236 -1.129 3.592
H24 2.647 -2.304 0.337
C25 0.307 1.023 0.997
H26 0.472 -1.318 -1.135

Bonds of each atom but hydrogen, with their lengths:
C2: C12 1.506, C14 1.503, H15 1.082, H23 1.079
C7: C8 1.392, C11 1.389, H16 1.081
C8: H4 1.080, C7 1.392, C13 1.389
C9: C11 1.397, C20 1.394, C25 1.507
C11: C7 1.389, C9 1.397, H10 1.083
C12: C2 1.506, C14 1.509, H17 1.081, C18 1.501
C13: C8 1.389, C20 1.393, H22 1.081
C14: H1 1.083, C2 1.503, C12 1.509, C25 1.514
C18: H5 1.095, C12 1.501, O21 1.419, H24 1.090
C20: C9 1.394, C13 1.393, H19 1.082
O21: C18 1.419, H26 0.962
C25: H3 1.093, H6 1.090, C9 1.507, C14 1.514

Aromatic bonds: C7:C8, C7:C11, C8:C13, C9:C11, C9:C20, C13:C20

SMILES: OC[C@H]1C[C@H]1Cc1ccccc1

Atoms in the order of the SMILES: O21, C18, C12, C2, C14, C25, C9, C20, C13, C8, C7, C11

---

atom x y z
H1 0.073 0.324 2.807
H2 -0.859 -0.855 1.847
C3 -0.287 0.071 1.811
O4 1.266 -2.379 -1.727
F5 -1.153 1.083 1.411
C6 0.856 -1.443 -1.172
H7 -0.385 2.060 -1.502
H8 -0.681 0.170 -2.980
H9 -2.192 0.515 -1.151
H10 1.567 -0.750 1.191
Si11 -0.792 0.646 -1.587
C12 0.379 -0.376 -0.574
C13 0.850 -0.015 0.824
H14 1.359 0.950 0.802

Bonds of each atom but hydrogen, with their lengths:
C3: H1 1.089, H2 1.089, F5 1.391, C13 1.508
O4: C6 1.163
F5: C3 1.391
C6: O4 1.163, C12 1.313
Si11: H7 1.474, H8 1.476, H9 1.472, C12 1.855
C12: C6 1.313, Si11 1.855, C13 1.519
C13: C3 1.508, H10 1.090, C12 1.519, H14 1.091

Double bonds: O4=C6, C6=C12

SMILES: O=C=C([SiH3])CCF

Atoms in the order of the SMILES: O4, C6, C12, Si11, C13, C3, F5